**Reaction enthalpies from bond strengths (calculated, isolated molecules, 298.15 K, bond dissociation enthalpies in kJ/mol, from a machine-learned potential, ±1.8 kJ/mol)**

CC(F)C1CCC1 + chlorine (ClCl) -> hydrogen chloride (Cl) + CC(F)C1(Cl)CCC1: ΔH -134.6 kJ/mol
  broken: H-C in CC(F)C1CCC1 415.6, Cl-Cl in chlorine (ClCl) 242.0
  formed: H-Cl in hydrogen chloride (Cl) 431.1, C-Cl in CC(F)C1(Cl)CCC1 361.1

CC(F)CC#N + chlorine (ClCl) -> N#CCCl + CC(F)Cl: ΔH -62.0 kJ/mol
  broken: C-C in CC(F)CC#N 351.0, Cl-Cl in chlorine (ClCl) 242.0
  formed: C-Cl in N#CCCl 297.3, C-Cl in CC(F)Cl 357.7

CC(F)CCO + hydrogen bromide (Br) -> CC(F)Br + ethanol (CCO): ΔH 30.0 kJ/mol
  broken: C-C in CC(F)CCO 385.4, Br-H in hydrogen bromide (Br) 364.7
  formed: C-Br in CC(F)Br 293.8, C-H in ethanol (CCO) 426.3

CC(F)CCc1ccccc1 + hydrogen bromide (Br) -> FC(Br)CCc1ccccc1 + methane (C): ΔH 16.3 kJ/mol
  broken: C-C in CC(F)CCc1ccccc1 388.2, Br-H in hydrogen bromide (Br) 364.7
  formed: C-Br in FC(Br)CCc1ccccc1 298.6, C-H in methane (C) 438.0

CC(F)CCl + hydrogen chloride (Cl) -> FC(Cl)CCl + methane (C): ΔH 27.7 kJ/mol
  broken: C-C in CC(F)CCl 382.9, Cl-H in hydrogen chloride (Cl) 431.1
  formed: C-Cl in FC(Cl)CCl 348.3, C-H in methane (C) 438.0

CC(F)CF + hydrogen ([H][H]) -> methane (C) + FCCF: ΔH -33.3 kJ/mol
  broken: C-C in CC(F)CF 385.6, H-H in hydrogen ([H][H]) 435.4
  formed: C-H in methane (C) 438.0, C-H in FCCF 416.3

CC(F)F + ammonia (N) -> NC(F)F + methane (C): ΔH -2.0 kJ/mol
  broken: C-C in CC(F)F 406.2, N-H in ammonia (N) 448.6
  formed: C-N in NC(F)F 418.8, C-H in methane (C) 438.0